Computed isomers (gas phase, 298.15 K)

**C8H14ClN (±0.8 kJ/mol)**

isomer: ΔH relative to the lowest isomer listed (kJ/mol)
C=C(C)/C=C\N(C)CCCl: 26.9
C=C(C)/C=C/N(C)CCCl: 0.0

**C9H10N4O2 (±3 kJ/mol)**

OCCc1ccccc1Oc1nnn[nH]1: 213.9
NCCOC(=O)c1ccnc2[nH]cnc12: 0.0
NCO[C@H](c1cnccn1)c1cnco1: 169.8
CN(C)c1cc2nn[nH]c2cc1C(=O)O: 101.7
CN(C)c1ccc2nc([N+](=O)[O-])[nH]c2c1: 324.2

**C6H9NO2 (±1.7 kJ/mol)**

NCc1ccc(CO)o1: 0.0
COc1ccc(CO)[nH]1: 0.3

**C11H12N2O3 (±3 kJ/mol)**

CC(=O)NCC(=O)Nc1cccc(C=O)c1: 0.0
CC(=O)NC/C=C/c1cccc([N+](=O)[O-])c1: 337.0
C=C[C@H](OC(C)=N)c1ccc([N+](=O)[O-])cc1: 411.3
CC(=O)Nc1cccc(C(=O)NCC=O)c1: 16.4
N#Cc1ccc(COCOCC(N)=O)cc1: 122.2
Nc1ccc(CC(=O)O/N=C/[C@H]2CO2)cc1: 341.5
Cc1cnnc(COc2ccoc2)c1CO: 322.2
O=C(CC1CC1)Nc1cccc([N+](=O)[O-])c1: 372.5

**C5H8O (±0.7 kJ/mol)**

C=C[C@H]1C[C@@H]1O: 2.5
C=C[C@H]1C[C@H]1O: 0.0

**C12H16O2 (±1 kJ/mol)**

C=C[C@H](CC(=O)O)C[C@@H](C#CC)C=C: 0.0
C=C[C@H](CC(=O)O)C[C@H](C#CC)C=C: 2.1

**C7H11FO (±1.7 kJ/mol)**

C=CCCC(=O)CCF: 13.0
CCCC(=O)/C=C/CF: 3.7
CCC/C=C/C(=O)CF: 12.5
C=C(C)CC(=O)CCF: 0.0

**C3H6F3O2PS (±0.8 kJ/mol)**

C[S@](=O)C[P@@H]OC(F)(F)F: 0.0
C[S@](=O)C[P@H]OC(F)(F)F: 1.4